**Tautomeric equilibria (computed, isolated molecules, 298.15 K, ±0.3 to 1 kcal/mol)**

tautomer A	tautomer B	ΔH (A to B) (kcal/mol)	ΔG (A to B) (kcal/mol)
CNc1nc(C#N)c[nH]1	CNc1ncc(C#N)[nH]1	0.2	0.0
N=c1cncc[nH]1	Nc1cnccn1	-14.2	-14.2
C=C(O)OCNC(=O)C(CCO)OC	COC(CCO)C(=O)NCOC(C)=O	-26.7	-27.6
C=C(O)OCNC(O)=C(CCO)OC	COC(CCO)C(=O)NCOC(C)=O	-51.3	-52.9
COC(CCO)=C(O)NCOC(C)=O	COC(CCO)C(=O)NCOC(C)=O	-24.8	-24.9
COC(CCO)C(O)=NCOC(C)=O	COC(CCO)C(=O)NCOC(C)=O	-16.6	-17.0
OC=CCC1CC1	O=CCCC1CC1	-8.7	-9.2
CC(C)=C1NC(=O)C1S	C=C(C)C1NC(=O)C1S	2.3	3.0
CC(C)=C1N=C(O)C1S	C=C(C)C1NC(=O)C1S	-13.4	-13.0
CC(C)C1=NC(=O)C1S	C=C(C)C1NC(=O)C1S	-5.1	-4.6
CC(C)C1=C(S)C(=O)N1	C=C(C)C1NC(=O)C1S	-9.8	-9.1
N=C(O)c1ccc(C2CC2)cn1	NC(=O)c1ccc(C2CC2)cn1	-12.7	-13.1
N=C(O)C1C=CC(=C2CC2)C=N1	NC(=O)c1ccc(C2CC2)cn1	-52.2	-51.9
NC(O)=c1ccc(=C2CC2)cn1	NC(=O)c1ccc(C2CC2)cn1	-45.0	-44.8
NC(=O)C1C=CC(=C2CC2)C=N1	NC(=O)c1ccc(C2CC2)cn1	-38.7	-38.2
NCCC(C=CO)C(F)(F)F	NCCC(CC=O)C(F)(F)F	-8.7	-7.8
OC(=NCc1cn[nH]c1)Nc1cccc2cnc3nc[nH]c3c12	O=C(NCc1cn[nH]c1)Nc1cccc2cnc3nc[nH]c3c12	-19.2	-18.9
O=C(NCc1cn[nH]c1)Nc1cccc2cnc3[nH]cnc3c12	O=C(NCc1cn[nH]c1)Nc1cccc2cnc3nc[nH]c3c12	3.3	4.0
OC(=NCc1cn[nH]c1)Nc1cccc2cnc3[nH]cnc3c12	O=C(NCc1cn[nH]c1)Nc1cccc2cnc3nc[nH]c3c12	-14.9	-14.2
OC(=NCc1cn[nH]c1)Nc1cccc2c[nH]c3ncnc-3c12	O=C(NCc1cn[nH]c1)Nc1cccc2cnc3nc[nH]c3c12	-26.7	-26.1
COC(O)=C1CCCC(C(=O)O)C1	COC(=O)C1CCCC(C(=O)O)C1	-24.8	-25.5
COC(=O)C1CCCC(=C(O)O)C1	COC(=O)C1CCCC(C(=O)O)C1	-23.5	-24.3
COC(O)=C1CCCC(=C(O)O)C1	COC(=O)C1CCCC(C(=O)O)C1	-53.1	-52.2
CN(C)CN=C(O)OCS	CN(C)CNC(=O)OCS	-17.5	-17.9